## Calculated binding of pairs of molecules (isolated molecules, best geometry found, against the relaxed molecules far apart, from a machine-learned potential, ±0.4 kJ/mol)

{"pair": "hydroxylamine, NO with bromine, BrBr", "energy_gained_on_contact_kj_per_mol": 31}
{"pair": "Oc1ccno1 with dimethylamine, CNC", "energy_gained_on_contact_kj_per_mol": 52}
{"pair": "OC1=CC1 with uracil, O=c1cc[nH]c(=O)[nH]1", "energy_gained_on_contact_kj_per_mol": 47}
{"pair": "C[SiH2]C(C)=O with ethylene oxide, C1CO1", "energy_gained_on_contact_kj_per_mol": 28}